Computed bonds broken and formed (gas phase, 298.15 K, bond dissociation enthalpies in kJ/mol, ±2 kJ/mol)

CCCCC(Cl)CN + hydrogen chloride (Cl) -> CCCCC(Cl)Cl + methylamine (CN); broken C-C in CCCCC(Cl)CN 343, Cl-H in hydrogen chloride (Cl) 431; formed C-Cl in CCCCC(Cl)Cl 335, C-H in methylamine (CN) 388; ΔH 774 - 723 = 51 kJ/mol